# Reaction enthalpies from bond strengths (calculated, isolated molecules, 298.15 K, bond dissociation enthalpies in kJ/mol, machine-learned potential, ±2 kJ/mol)

COc1cc(Cc2ccccc2)[nH]n1 + Cl → COc1cc(CCl)[nH]n1 + c1ccccc1
Broken: C-C in COc1cc(Cc2ccccc2)[nH]n1 381, Cl-H in Cl 431
Formed: C-Cl in COc1cc(CCl)[nH]n1 296, C-H in c1ccccc1 471
ΔH = 812 - 767 = 45 kJ/mol

COc1cc(N)[nH]n1 + CCl → COC + Nc1cc(Cl)n[nH]1
Broken: O-C in COc1cc(N)[nH]n1 450, C-Cl in CCl 350
Formed: O-C in COC 349, C-Cl in Nc1cc(Cl)n[nH]1 416
ΔH = 800 - 765 = 35 kJ/mol

CS(=O)(=O)c1cc(C(F)(F)F)[nH]n1 + ClCl → Cl + O=S(=O)(CCl)c1cc(C(F)(F)F)[nH]n1
Broken: H-C in CS(=O)(=O)c1cc(C(F)(F)F)[nH]n1 439, Cl-Cl in ClCl 242
Formed: H-Cl in Cl 431, C-Cl in O=S(=O)(CCl)c1cc(C(F)(F)F)[nH]n1 346
ΔH = 681 - 777 = -96 kJ/mol

CS(=O)(=O)c1cc(CN)[nH]n1 + ClCl → NCCl + CS(=O)(=O)c1cc(Cl)[nH]n1
Broken: C-C in CS(=O)(=O)c1cc(CN)[nH]n1 444, Cl-Cl in ClCl 242
Formed: C-Cl in NCCl 343, C-Cl in CS(=O)(=O)c1cc(Cl)[nH]n1 418
ΔH = 686 - 761 = -75 kJ/mol